A molecule relaxed and distorted: calculated positions (Å); atoms in the order of the SMILES, hydrogens last

# CC(=O)CC(=O)/C=C/CC#N

4.16 eV higher:
C1: at (3.06, -0.35, 0.73)
C2: at (2.00, 0.13, -0.15)
O3: at (1.87, 1.42, -0.26)
C4: at (1.21, -0.82, -1.00)
C5: at (0.17, -1.30, -0.12)
O6: at (0.23, -2.42, 0.29)
C7: at (-1.06, -0.52, -0.10)
C8: at (-1.23, 0.75, -0.26)
C9: at (-2.57, 1.55, 0.10)
C10: at (-3.56, 0.80, 0.68)
N11: at (-4.48, 0.11, 1.23)
H12: at (3.54, 0.34, 1.47)
H13: at (2.53, -1.37, 1.21)
H14: at (3.91, -0.89, 0.09)
H15: at (0.79, 0.00, -1.88)
H16: at (1.82, -1.53, -1.49)
H17: at (-2.03, -1.11, 0.66)
H18: at (-0.49, 1.23, -0.79)
H19: at (-3.03, 2.01, -0.95)
H20: at (-2.37, 2.34, 0.71)

Relaxed:
C1: at (3.02, -0.44, 0.71)
C2: at (2.02, 0.21, -0.19)
O3: at (1.86, 1.41, -0.24)
C4: at (1.18, -0.72, -1.05)
C5: at (0.08, -1.35, -0.20)
O6: at (0.23, -2.45, 0.29)
C7: at (-1.16, -0.59, 0.05)
C8: at (-1.33, 0.69, -0.29)
C9: at (-2.55, 1.51, 0.01)
C10: at (-3.60, 0.76, 0.69)
N11: at (-4.42, 0.14, 1.24)
H12: at (3.42, 0.28, 1.42)
H13: at (2.57, -1.29, 1.23)
H14: at (3.84, -0.84, 0.11)
H15: at (0.77, -0.16, -1.88)
H16: at (1.79, -1.54, -1.41)
H17: at (-1.93, -1.13, 0.59)
H18: at (-0.54, 1.23, -0.80)
H19: at (-2.97, 1.91, -0.92)
H20: at (-2.28, 2.37, 0.62)